# Geometry (calculated, isolated molecules, Å, at the energy minimum)

28
C13H13NS
H -1.519 2.002 -2.726
C -1.579 3.185 -0.167
S -0.098 0.960 -0.267
C -1.737 1.710 -0.562
C 3.778 -2.085 2.109
C 2.858 -3.129 2.073
N -3.873 4.437 -0.301
H -3.546 0.804 -3.385
C -2.855 3.893 -0.244
C -3.266 0.895 -2.346
C 1.711 -3.017 1.300
C 2.393 -0.825 0.587
H -3.919 0.445 -1.610
C 0.211 -1.792 -0.217
H -0.864 3.673 -0.831
H 3.035 -4.028 2.645
H 0.998 -3.830 1.272
H -1.392 -0.844 -1.180
C -0.489 -0.711 -0.598
H -2.454 1.234 0.106
H -1.195 3.262 0.850
H 4.265 -0.133 1.363
C -2.167 1.553 -1.981
H 4.674 -2.171 2.707
H -0.216 -2.749 -0.497
H 2.252 0.058 -0.018
C 1.450 -1.858 0.558
C 3.545 -0.939 1.358

Structure: C=C[C@H](CC#N)S/C=C\c1ccccc1

31
C13H12N4O2
C 2.387 -0.476 0.864
C 1.370 -1.157 -1.459
H 0.502 3.042 0.547
C 2.509 0.770 1.696
H -2.036 -2.094 0.341
H -1.141 2.918 -1.295
C -1.027 2.083 -0.617
H 2.824 1.603 1.070
C -0.744 -0.060 1.103
H -3.972 -0.824 -1.438
H -2.502 -1.489 -2.172
H -3.595 -2.532 -1.247
O 2.419 -1.598 1.314
O 2.149 0.460 -2.586
C 0.043 1.070 1.283
H 0.921 0.303 3.075
H -0.630 -0.904 1.774
C 1.130 1.067 2.326
H 1.182 2.029 2.833
C 2.120 -0.307 -0.597
N -2.466 -1.276 -0.057
C -3.161 -1.538 -1.299
H -2.507 0.911 -1.630
H 3.249 0.594 2.475
C -0.107 2.157 0.418
N 2.581 0.682 -1.308
C -1.806 0.945 -0.810
N 1.394 -0.668 -2.670
N -0.021 -3.245 -0.856
C 0.620 -2.325 -1.137
C -1.683 -0.142 0.062

Structure: CNc1cccc(CCC(=O)c2nonc2C#N)c1

18
C5H8O5
H 1.627 -1.068 -1.198
H 0.788 4.068 -0.201
C 0.353 0.117 0.015
O -0.044 -2.102 -0.868
C 0.938 2.173 0.925
H -0.074 2.257 1.324
O 1.363 2.556 -1.401
C 0.925 -1.226 -0.377
O 1.288 0.823 0.689
C -2.180 -2.393 -0.131
H -2.434 -1.377 -0.424
O -0.747 0.525 -0.232
H 1.644 2.555 1.661
H 1.464 -1.656 0.467
H -2.352 -3.085 -0.955
H -2.761 -2.702 0.735
C 1.036 3.001 -0.333
O -0.834 -2.464 0.303

Structure: COOCC(=O)OCC=O

50
C16H27N3OS3
H -2.791 -1.674 0.475
C -1.930 0.444 -1.104
C 2.002 0.134 1.905
N 2.412 -1.127 -0.831
H 3.081 0.068 1.792
S 1.712 2.910 4.767
H -1.948 -0.578 -1.482
C -0.911 -1.388 1.488
C -2.301 -0.914 1.087
H 2.959 -2.679 0.088
C 0.625 0.208 -1.647
H 0.525 1.006 0.821
H 1.088 0.602 -4.363
C 0.248 2.491 3.980
H -0.459 -1.381 -2.634
H 3.031 -0.370 -1.108
C 1.669 1.183 2.920
H 0.158 2.531 -2.919
C 0.401 -0.739 -2.830
H -2.710 0.975 -1.654
C 1.168 -0.494 -0.379
H -0.686 2.956 4.254
H -0.395 -0.549 1.954
H -1.914 0.493 -3.848
H 1.260 -1.397 -2.940
C -2.336 0.439 0.382
C -0.596 1.133 -1.458
N 1.382 0.503 0.633
S -1.761 -4.042 2.000
H 0.052 -2.737 2.875
H 1.664 -0.846 2.259
C -0.953 -2.504 2.530
H -1.076 1.647 -4.869
C 0.174 0.052 -4.116
H -2.885 -0.832 2.010
H -1.732 1.154 0.950
H 1.447 0.882 -1.928
H -3.362 0.805 0.452
C -0.975 1.041 -3.967
H -0.015 -0.633 -4.943
C -0.749 1.940 -2.757
C 2.542 1.797 3.767
H -0.371 1.861 -0.673
H 3.606 1.654 3.842
O 3.129 -1.747 0.242
S 0.120 -1.965 0.100
H -1.540 -2.169 3.386
H -1.575 2.646 -2.643
N 0.358 1.589 3.048
H -0.843 -4.376 1.085

Structure: ON[C@]1(NCc2cscn2)S[C@H](CS)CCC[C@@H]2CCCC[C@@H]21

50
C16H27N3OS3
H -3.442 1.739 0.951
C -3.560 0.652 0.926
H -3.639 -0.907 -0.548
N 0.496 -1.056 -1.971
H -4.129 0.663 -1.162
C 0.704 2.052 2.073
H 0.501 -0.461 -2.781
H -1.792 1.466 -1.079
S 0.399 -5.420 0.220
H -1.424 2.162 2.275
C 0.227 -3.399 -1.293
C 3.398 2.547 -0.723
H 2.777 4.845 -0.633
H 1.169 1.131 2.441
H 1.380 -0.511 1.080
H 2.783 -5.076 -0.241
H 3.812 1.855 -1.454
H -1.249 -1.328 -0.008
H -0.427 -0.322 1.988
H -2.682 -1.080 1.834
N 1.576 -3.663 -1.218
C -3.411 0.163 -0.510
S 1.006 1.387 -1.249
C -2.513 0.001 1.822
H -1.350 -2.160 -1.974
O 2.628 -1.136 -0.263
H 2.568 -1.937 -0.808
H -0.146 -2.554 -3.194
C -0.717 1.761 1.546
H -1.633 -4.236 -0.477
H 2.642 0.957 0.423
H 4.180 2.799 -0.008
H 2.507 3.136 1.687
C 1.797 -4.693 -0.455
C 0.443 -0.311 -0.725
C -0.967 -0.271 -0.098
C 1.661 2.749 1.108
H -2.620 0.351 2.851
C -1.079 0.276 1.342
H 1.159 3.612 0.664
C 2.234 1.875 0.001
C -0.272 -2.269 -2.147
C -0.562 -4.251 -0.578
S 2.976 4.033 -1.677
H -4.561 0.435 1.301
H -0.881 2.326 0.628
H 0.616 2.694 2.951
C -1.991 0.394 -1.018
H -1.887 0.006 -2.033
N 1.293 -1.024 0.213

Structure: ON[C@]1(NCc2cscn2)S[C@@H](CS)CCC[C@H]2CCCC[C@H]21

17
C7H7NS2
H 2.590 -0.802 -2.506
C 0.599 0.014 -2.479
S 0.833 -0.520 1.971
C -0.752 0.034 2.636
H 2.648 -1.064 -0.028
H -2.387 -0.128 0.394
H -0.560 0.272 3.680
C -1.698 0.706 0.248
C 0.664 -0.284 0.235
H -1.484 -0.770 2.585
N -0.462 0.392 -1.771
C 1.745 -0.515 -1.898
H -2.186 1.434 -0.394
S -1.412 1.497 1.841
H 0.528 0.145 -3.551
C -0.442 0.250 -0.440
C 1.775 -0.660 -0.523

Structure: c1cnc2c(c1)SCSC2